Proton affinities, calculated (isolated molecules, 298.15 K, machine-learned potential, ±0.03 eV)

O=C(C=CC(O)S)Cc1ccccc1:

ion formed	atom	proton affinity (eV)
OC(S)C=CC(=[OH+])Cc1ccccc1	O	9.220
O=C(C=CC(O)[SH2+])Cc1ccccc1	S	8.483

O=C(C=CC(O)[N+](=O)[O-])CO:

ion formed	atom	proton affinity (eV)
O=[N+]([O-])C(O)C=CC(=[OH+])CO	O	8.508

O=C(C=CC(O)c1ccc(Cl)cc1)C1CCC1:

ion formed	atom	proton affinity (eV)
OC(C=CC(=[OH+])C1CCC1)c1ccc(Cl)cc1	O	9.414

O=C(C=CC(O)c1ccc([N+](=O)[O-])cc1)CCl:

ion formed	atom	proton affinity (eV)
O=[N+]([O-])c1ccc(C(O)C=CC(=[OH+])CCl)cc1	O	8.823

O=C(C=CC(O)c1ccccc1)CF:

ion formed	atom	proton affinity (eV)
OC(C=CC(=[OH+])CF)c1ccccc1	O	9.123

O=C(C=CC(O)c1cccs1)C(F)(F)F:

ion formed	atom	proton affinity (eV)
O=C(C=CC([OH2+])c1cccs1)C(F)(F)F	O	8.513
OC(C=CC(=[OH+])C(F)(F)F)c1cccs1	O	8.391

O=C(C=CC(O)c1ccncc1)B(O)O:

ion formed	atom	proton affinity (eV)
O=C(C=CC(O)c1cc[nH+]cc1)B(O)O	N	9.892
OB(O)C(=[OH+])C=CC(O)c1ccncc1	O	8.876

O=C(C=CC(O)c1ccncc1)C1CO1:

ion formed	atom	proton affinity (eV)
O=C(C=CC(O)c1cc[nH+]cc1)C1CO1	N	9.960
OC(C=CC(=[OH+])C1CO1)c1ccncc1	O	9.052

O=C(C=CCO)C(F)(F)F:

ion formed	atom	proton affinity (eV)
OCC=CC(=[OH+])C(F)(F)F	O	8.210

O=C(C=CCO)CF:

ion formed	atom	proton affinity (eV)
OCC=CC(=[OH+])CF	O	8.814

O=C(C=CCO)Cc1ccccc1:

ion formed	atom	proton affinity (eV)
OCC=CC(=[OH+])Cc1ccccc1	O	9.326